## Computed bond strengths (gas phase, 298.15 K, some bonds left out, from a machine-learned potential, ±0.5 kcal/mol)

### NCC=CC=CCO

bond: radicals formed; bond dissociation enthalpy (kcal/mol)
C-N: [NH2] (amino radical) + [CH2]C=CC=CCO; 65.6
C-H: N[CH]C=CC=CCO + [H] (hydrogen atom); 72.7
C-O: [CH2]C=CC=CCN + [OH] (hydroxyl radical); 74.3
C-H: NCC=CC=C[CH]O + [H] (hydrogen atom); 75.4
C-C: [CH2]N + [CH]=CC=CCO; 94.5
C-C: [CH]=CC=CCN + [CH2]O; 98.6
N-H: [NH]CC=CC=CCO + [H] (hydrogen atom); 100.5
C-H: NCC=[C]C=CCO + [H] (hydrogen atom); 101.8
C-H: NCC=C[C]=CCO + [H] (hydrogen atom); 102.5
O-H: NCC=CC=CC[O] + [H] (hydrogen atom); 105.7
C-H: NC[C]=CC=CCO + [H] (hydrogen atom); 108.8
C-H: NCC=CC=[C]CO + [H] (hydrogen atom); 110.7
C-C: [CH]=CCN + [CH]=CCO; 117.0

### CCC1CCC(Cl)C1

C-Cl: CCC1C[CH]CC1 + [Cl] (chlorine atom); 83.1
C-C: [CH2]C (ethyl radical) + ClC1C[CH]CC1; 85.6
C-C: [CH3] (methyl radical) + [CH2]C1CCC(Cl)C1; 89.7
C-H: CCC1CC[C](Cl)C1 + [H] (hydrogen atom); 94.9
C-H: CC[C]1CCC(Cl)C1 + [H] (hydrogen atom); 95.1
C-H: CCC1C[CH]C(Cl)C1 + [H] (hydrogen atom); 95.5
C-H: CCC1[CH]C(Cl)CC1 + [H] (hydrogen atom); 95.8
C-H: CCC1[CH]CC(Cl)C1 + [H] (hydrogen atom); 96.9
C-H: C[CH]C1CCC(Cl)C1 + [H] (hydrogen atom); 98.8
C-H: [CH2]CC1CCC(Cl)C1 + [H] (hydrogen atom); 101.3

### C=CC=CCOC=C

C-O: [CH2]C=CC=C + C=C[O]; 45.2
C-H: C=CC=C[CH]OC=C + [H] (hydrogen atom); 77.9
C-C: [CH]=CC=C + [CH2]OC=C; 99.9
C-O: C=CC=CC[O] + [CH]=C (vinyl radical); 101.1
C-H: C=[C]C=CCOC=C + [H] (hydrogen atom); 101.7
C-H: C=C[C]=CCOC=C + [H] (hydrogen atom); 102.5
C-H: C=[C]OCC=CC=C + [H] (hydrogen atom); 110.1
C-H: C=CC=[C]COC=C + [H] (hydrogen atom); 111.0
C-H: [CH]=CC=CCOC=C + [H] (hydrogen atom); 111.8
C-H: [CH]=COCC=CC=C + [H] (hydrogen atom); 112.8
C-C: [CH]=C (vinyl radical) + [CH]=CCOC=C; 116.4

### C#CC=CC(C=O)SC

C-S: C#CC=C[CH]C=O + C[S]; 50.9
C-C: C#CC=C[CH]SC + [CH]=O (formyl radical); 61.3
C-S: C#CC=CC([S])C=O + [CH3] (methyl radical); 75.4
C-H: C#CC=C[C](C=O)SC + [H] (hydrogen atom); 76.7
C-C: [CH]=CC#C + CS[CH]C=O; 86.1
C-H: C#CC=CC([C]=O)SC + [H] (hydrogen atom); 90.8
C-H: C#CC=CC(C=O)S[CH2] + [H] (hydrogen atom); 95.6
C-H: C#C[C]=CC(C=O)SC + [H] (hydrogen atom); 102.5
C-H: C#CC=[C]C(C=O)SC + [H] (hydrogen atom); 110.9
C-H: [C]#CC=CC(C=O)SC + [H] (hydrogen atom); 130.1
C-C: [C]#C + [CH]=CC(C=O)SC; 139.1

### CC(=O)c1cc(F)no1

C-C: [CH3] (methyl radical) + O=[C]c1cc(F)no1; 89.4
C-H: [CH2]C(=O)c1cc(F)no1 + [H] (hydrogen atom); 95.8
C-C: C[C]=O (acetyl radical) + Fc1c[c]on1; 103.1
C-H: CC(=O)c1[c]c(F)no1 + [H] (hydrogen atom); 124.0
C-F: CC(=O)c1c[c]no1 + [F] (fluorine atom); 127.5

### ON=CC1CC(F)CN1

N-O: [OH] (hydroxyl radical) + [N]=CC1CC(F)CN1; 61.3
O-H: [O]N=CC1CC(F)CN1 + [H] (hydrogen atom); 85.0
C-H: ON=CC1CC(F)[CH]N1 + [H] (hydrogen atom); 89.0
C-C: [CH]=NO + FC1C[CH]NC1; 90.3
N-H: ON=CC1CC(F)C[N]1 + [H] (hydrogen atom); 93.6
C-H: ON=CC1[CH]C(F)CN1 + [H] (hydrogen atom); 99.9
C-H: ON=CC1C[C](F)CN1 + [H] (hydrogen atom); 100.0
C-H: ON=[C]C1CC(F)CN1 + [H] (hydrogen atom); 105.4
C-F: ON=CC1C[CH]CN1 + [F] (fluorine atom); 112.8

### CC#CS(C)=O

C-S: CC#C[S]=O + [CH3] (methyl radical); 50.2
C-S: [C]#CC + C[S]=O; 81.3
C-H: [CH2]C#CS(C)=O + [H] (hydrogen atom); 90.5
C-H: [CH2]S(=O)C#CC + [H] (hydrogen atom); 103.0
C-C: [CH3] (methyl radical) + [C]#CS(C)=O; 121.6

### CC(C)CC=CC1CC1

C-C: C[CH]C (isopropyl radical) + [CH2]C=CC1CC1; 72.4
C-H: CC(C)[CH]C=CC1CC1 + [H] (hydrogen atom); 86.2
C-C: [CH3] (methyl radical) + C[CH]CC=CC1CC1; 88.9
C-H: CC(C)CC=C[C]1CC1 + [H] (hydrogen atom); 95.8
C-H: C[C](C)CC=CC1CC1 + [H] (hydrogen atom); 97.3
C-C: [CH2]C(C)C + [CH]=CC1CC1; 101.5
C-H: [CH2]C(C)CC=CC1CC1 + [H] (hydrogen atom); 101.7
C-H: CC(C)CC=[C]C1CC1 + [H] (hydrogen atom); 108.0
C-H: CC(C)C[C]=CC1CC1 + [H] (hydrogen atom); 108.5
C-H: CC(C)CC=CC1[CH]C1 + [H] (hydrogen atom); 109.2
C-C: [CH]=CCC(C)C + [CH]1CC1; 111.1